**Geometry, computed (gas phase, Å, at the energy minimum)**

18
C6H10O2
O 0.760 0.303 -1.974
C 0.050 -0.231 1.378
C -0.097 -0.712 -2.507
O -0.338 1.101 1.428
H 0.825 -0.504 2.086
H -1.123 0.547 -1.036
H -0.724 -0.395 -3.330
C -0.327 -0.177 -1.168
H -1.997 -0.793 0.881
C 0.743 1.965 1.118
H 1.120 1.778 0.110
H 1.560 1.835 1.834
C 0.051 -0.938 0.045
H 0.364 -1.687 -2.610
H 0.809 -1.694 -0.108
C -1.022 -1.214 1.079
H 0.365 2.980 1.187
H -1.019 -2.165 1.588

Structure: CO[C@H]1C[C@H]1[C@@H]1CO1

18
C6H10O2
H -0.534 -2.666 -2.875
O 0.477 -0.904 -2.247
O -0.607 1.551 1.219
H 1.459 -0.896 0.110
H 0.497 1.311 -0.549
C 0.582 -0.559 0.644
C -0.718 -0.488 -0.121
C -0.006 0.764 0.243
H 1.080 1.635 2.420
C -0.155 -2.164 -1.994
H 0.879 2.996 1.296
H 0.351 -2.783 -1.265
H -1.595 -0.521 -2.126
C 0.350 2.295 1.946
H 0.516 -0.825 1.688
H -0.189 2.848 2.709
H -1.617 -0.678 0.449
C -0.769 -0.916 -1.545

Structure: CO[C@H]1C[C@@H]1[C@@H]1CO1

17
C6H9NO
H -1.713 -0.234 0.052
H 1.169 -2.457 0.979
C 0.449 1.997 0.713
H 0.809 -1.386 -1.282
N -1.282 1.090 -2.763
H -0.113 2.719 1.295
C 0.909 -0.278 0.635
H 1.972 -0.100 0.512
H 0.110 2.017 -0.324
C 0.441 -1.666 0.893
H -1.783 -1.545 -1.123
C -1.269 0.314 -1.906
C 0.201 -1.037 -0.460
O 0.228 0.727 1.308
C -1.218 -0.665 -0.817
H 1.510 2.256 0.744
H -0.419 -1.751 1.543

Structure: CO[C@H]1C[C@H]1CC#N

17
C6H9NO
H 0.850 0.847 -0.980
C -1.234 0.220 -1.357
H -1.763 -0.617 -1.790
H -1.467 1.187 -1.773
N 2.672 -1.723 0.775
C -0.172 1.420 1.903
H -1.248 -0.682 0.674
C 0.818 -1.357 -1.042
C 1.859 -1.580 -0.034
H 1.262 -1.471 -2.031
C -0.935 0.188 0.101
H 0.067 -2.140 -0.935
O -1.027 1.395 0.773
C 0.183 0.002 -0.880
H 0.866 1.242 1.613
H -0.467 0.662 2.633
H -0.264 2.406 2.349

Structure: CO[C@H]1C[C@@H]1CC#N